## Conformers, computed (gas phase, atoms numbered as in the SMILES, hydrogens last, machine-learned potential, ±0.1 kcal/mol)

### Fc1nn[nH]c1O[C@@H]1CC[C@H]2CC[C@@H](Br)C[C@@H]2[C@@H]2SCNC[C@@H]2C1

conformer: shape | relative energy (kcal/mol)
- 1: N5-C6-O7-C8 -164°; C6-O7-C8-C9 -165° | 0.00
- 2: N5-C6-O7-C8 164°; C6-O7-C8-C9 -68° | 0.15
- 3: N5-C6-O7-C8 89°; C6-O7-C8-C9 -172° | 1.75
- 4: N5-C6-O7-C8 77°; C6-O7-C8-C9 49° | 2.72
- 5: N5-C6-O7-C8 167°; C6-O7-C8-C9 -70° | 3.00

### Fc1nnc(CC[C@@H]2C[C@@H]3CCOC[C@@H]3S2)o1

- 1: N4-C5-C6-C7 10°; C5-C6-C7-C8 66°; C6-C7-C8-C9 175° | 0.00
- 2: N4-C5-C6-C7 12°; C5-C6-C7-C8 66°; C6-C7-C8-C9 175° | 0.18
- 3: N4-C5-C6-C7 -115°; C5-C6-C7-C8 58°; C6-C7-C8-C9 43° | 0.24
- 4: N4-C5-C6-C7 113°; C5-C6-C7-C8 -57°; C6-C7-C8-C9 -60° | 0.41
- 5: N4-C5-C6-C7 -3°; C5-C6-C7-C8 177°; C6-C7-C8-C9 177° | 0.56

### Fc1nnc(CC[C@@H]2C[C@@H]3CCOC[C@H]3S2)o1

- 1: N4-C5-C6-C7 -109°; C5-C6-C7-C8 56°; C6-C7-C8-C9 47°; C9 on C10 equatorial; S16 on C15 equatorial | 0.00
- 2: N4-C5-C6-C7 113°; C5-C6-C7-C8 -57°; C6-C7-C8-C9 -59°; C9 on C10 equatorial; S16 on C15 equatorial | 0.54
- 3: N4-C5-C6-C7 -4°; C5-C6-C7-C8 177°; C6-C7-C8-C9 -179°; C9 on C10 equatorial; S16 on C15 equatorial | 0.67
- 4: N4-C5-C6-C7 114°; C5-C6-C7-C8 -65°; C6-C7-C8-C9 -170°; C9 on C10 equatorial; S16 on C15 equatorial | 0.92
- 5: N4-C5-C6-C7 114°; C5-C6-C7-C8 -179°; C6-C7-C8-C9 -64°; C9 on C10 equatorial; S16 on C15 equatorial | 1.66